Isomers (computed, gas phase, 298.15 K)

C14H14 (±0.03 eV):

isomer: ΔH relative to the lowest isomer listed (eV)
- CCc1cccc(-c2ccccc2)c1: 0.000
- C#CCc1cccc(/C=C/C(=C)C)c1: 2.760
- C#CCc1cccc(/C=C/CC=C)c1: 3.104

C8H10O2S (±0.009 eV):

- C=C[C@@H](S/C=C/C=O)[C@H]1CO1: 0.000
- C=C[C@@H](S/C=C/C=O)[C@@H]1CO1: 0.004
- C=C[C@@H](S/C=C\C=O)[C@@H]1CO1: 0.026
- C=C[C@@H](S/C=C\C=O)[C@H]1CO1: 0.058